Calculated bond strengths (isolated molecules, 298.15 K, some bonds left out, ±2 kJ/mol):

**CC(=O)NC1CCC(C(C)C)CC1**

| bond | radicals formed | bond dissociation enthalpy (kJ/mol) |
| --- | --- | --- |
| C-C | [CH3] (methyl radical) + CC(C)C1CCC(N[C]=O)CC1 | 368 |
| C-N | C[C]=O (acetyl radical) + CC(C)C1CCC([NH])CC1 | 406 |
| C-N | CC([NH])=O + CC(C)C1CC[CH]CC1 | 405 |
| C-C | CC(=O)NC1CC[CH]CC1 + C[CH]C (isopropyl radical) | 358 |
| C-C | C[CH]C1CCC(NC(C)=O)CC1 + [CH3] (methyl radical) | 368 |
| C-H | [CH2]C(=O)NC1CCC(C(C)C)CC1 + [H] (hydrogen atom) | 412 |
| N-H | CC(=O)[N]C1CCC(C(C)C)CC1 + [H] (hydrogen atom) | 448 |
| C-H | CC(=O)N[C]1CCC(C(C)C)CC1 + [H] (hydrogen atom) | 399 |
| C-H | CC(=O)NC1[CH]CC(C(C)C)CC1 + [H] (hydrogen atom) | 415 |
| C-H | CC(=O)NC1C[CH]C(C(C)C)CC1 + [H] (hydrogen atom) | 413 |
| C-H | CC(=O)NC1CC[C](C(C)C)CC1 + [H] (hydrogen atom) | 412 |
| C-H | C[C](C)C1CCC(NC(C)=O)CC1 + [H] (hydrogen atom) | 403 |
| C-H | [CH2]C(C)C1CCC(NC(C)=O)CC1 + [H] (hydrogen atom) | 424 |

**c1cc2c(cn1)CCNC1CCCCCCC21**

| bond | radicals formed | bond dissociation enthalpy (kJ/mol) |
| --- | --- | --- |
| C-H | [c]1cc2c(cn1)CCNC1CCCCCCC21 + [H] (hydrogen atom) | 449 |
| C-H | [c]1cncc2c1C1CCCCCCC1NCC2 + [H] (hydrogen atom) | 466 |
| C-H | [c]1nccc2c1CCNC1CCCCCCC21 + [H] (hydrogen atom) | 441 |
| C-H | [CH]1CNC2CCCCCCC2c2ccncc21 + [H] (hydrogen atom) | 381 |
| C-H | [CH]1Cc2cnccc2C2CCCCCCC2N1 + [H] (hydrogen atom) | 387 |
| N-H | c1cc2c(cn1)CC[N]C1CCCCCCC21 + [H] (hydrogen atom) | 398 |
| C-H | c1cc2c(cn1)CCN[C]1CCCCCCC12 + [H] (hydrogen atom) | 369 |
| C-H | [CH]1CCCCCC2c3ccncc3CCNC12 + [H] (hydrogen atom) | 404 |
| C-H | [CH]1CCCCC2c3ccncc3CCNC2C1 + [H] (hydrogen atom) | 395 |
| C-H | [CH]1CCCC2c3ccncc3CCNC2CC1 + [H] (hydrogen atom) | 399 |
| C-H | [CH]1CCCC2NCCc3cnccc3C2CC1 + [H] (hydrogen atom) | 400 |
| C-H | [CH]1CCCCC2NCCc3cnccc3C2C1 + [H] (hydrogen atom) | 404 |
| C-H | [CH]1CCCCCC2NCCc3cnccc3C12 + [H] (hydrogen atom) | 400 |
| C-H | c1cc2c(cn1)CCNC1CCCCCC[C]21 + [H] (hydrogen atom) | 364 |

**CNc1nonc1NN**

| bond | radicals formed | bond dissociation enthalpy (kJ/mol) |
| --- | --- | --- |
| C-N | [CH3] (methyl radical) + [NH]c1nonc1NN | 305 |
| C-N | C[NH] + NNc1[c]non1 | 458 |
| C-N | CNc1[c]non1 + [NH]N | 385 |
| N-N | CNc1nonc1[NH] + [NH2] (amino radical) | 222 |
| C-H | [CH2]Nc1nonc1NN + [H] (hydrogen atom) | 389 |
| N-H | C[N]c1nonc1NN + [H] (hydrogen atom) | 369 |
| N-H | CNc1nonc1[N]N + [H] (hydrogen atom) | 308 |
| N-H | CNc1nonc1N[NH] + [H] (hydrogen atom) | 339 |

**CS(=O)(=O)CCC[N+](=O)[O-]**

| bond | radicals formed | bond dissociation enthalpy (kJ/mol) |
| --- | --- | --- |
| C-S | [CH3] (methyl radical) + O=[N+]([O-])CCC[S](=O)=O | 303 |
| C-S | C[S](=O)=O + [CH2]CC[N+](=O)[O-] | 300 |
| C-C | [CH2]S(C)(=O)=O + [CH2]C[N+](=O)[O-] | 391 |
| C-C | [CH2]CS(C)(=O)=O + [CH2][N+](=O)[O-] | 373 |
| C-H | [CH2]S(=O)(=O)CCC[N+](=O)[O-] + [H] (hydrogen atom) | 437 |
| C-H | CS(=O)(=O)[CH]CC[N+](=O)[O-] + [H] (hydrogen atom) | 417 |
| C-H | CS(=O)(=O)C[CH]C[N+](=O)[O-] + [H] (hydrogen atom) | 407 |
| C-H | CS(=O)(=O)CC[CH][N+](=O)[O-] + [H] (hydrogen atom) | 407 |
| C-N | [CH2]CCS(C)(=O)=O + O=[N+][O-] | 258 |

**COC(=O)c1cc(C(=O)OC)on1**

| bond | radicals formed | bond dissociation enthalpy (kJ/mol) |
| --- | --- | --- |
| C-O | [CH3] (methyl radical) + COC(=O)c1cc(C([O])=O)no1 | 378 |
| C-O | C[O] (methoxy radical) + COC(=O)c1cc([C]=O)no1 | 424 |
| C-C | CO[C]=O + COC(=O)c1c[c]no1 | 453 |
| C-C | COC(=O)c1c[c]on1 + CO[C]=O | 461 |
| C-O | COC(=O)c1cc([C]=O)on1 + C[O] (methoxy radical) | 424 |
| C-O | COC(=O)c1cc(C([O])=O)on1 + [CH3] (methyl radical) | 379 |
| C-H | [CH2]OC(=O)c1cc(C(=O)OC)on1 + [H] (hydrogen atom) | 417 |
| C-H | COC(=O)c1[c]c(C(=O)OC)on1 + [H] (hydrogen atom) | 518 |
| C-H | [CH2]OC(=O)c1cc(C(=O)OC)no1 + [H] (hydrogen atom) | 418 |

**CC(=O)C1CC(Br)CCC1[N+](=O)[O-]**

| bond | radicals formed | bond dissociation enthalpy (kJ/mol) |
| --- | --- | --- |
| C-C | [CH3] (methyl radical) + O=[C]C1CC(Br)CCC1[N+](=O)[O-] | 366 |
| C-C | C[C]=O (acetyl radical) + O=[N+]([O-])C1[CH]CC(Br)CC1 | 349 |
| C-Br | CC(=O)C1C[CH]CCC1[N+](=O)[O-] + [Br] (bromine atom) | 299 |
| C-H | [CH2]C(=O)C1CC(Br)CCC1[N+](=O)[O-] + [H] (hydrogen atom) | 404 |
| C-H | CC(=O)[C]1CC(Br)CCC1[N+](=O)[O-] + [H] (hydrogen atom) | 387 |
| C-H | CC(=O)C1[CH]C(Br)CCC1[N+](=O)[O-] + [H] (hydrogen atom) | 409 |
| C-H | CC(=O)C1C[C](Br)CCC1[N+](=O)[O-] + [H] (hydrogen atom) | 411 |
| C-H | CC(=O)C1CC(Br)[CH]CC1[N+](=O)[O-] + [H] (hydrogen atom) | 405 |
| C-H | CC(=O)C1CC(Br)C[CH]C1[N+](=O)[O-] + [H] (hydrogen atom) | 421 |
| C-N | CC(=O)C1[CH]CCC(Br)C1 + O=[N+][O-] | 264 |